Calculated geometry (gas phase, Å, at the energy minimum)

**Cc1cccc(C(=O)OCC#N)c1, C10H9NO2**

22
C10H9NO2
C 2.3948 -0.2520 -2.8374
C 1.5336 0.2962 -1.7353
C 1.5576 1.6548 -1.4155
C 0.7870 2.1642 -0.3765
C -0.0283 1.3218 0.3674
C -0.0631 -0.0358 0.0537
C -0.9140 -0.9908 0.8001
O -1.0011 -2.1721 0.5809
O -1.6126 -0.3878 1.7928
C -2.4391 -1.2877 2.5244
C -3.1317 -0.5013 3.5450
N -3.6917 0.0973 4.3586
C 0.7107 -0.5415 -0.9896
H 3.3640 -0.5649 -2.4479
H 1.9301 -1.1181 -3.3040
H 2.5725 0.4984 -3.6053
H 2.1857 2.3224 -1.9913
H 0.8209 3.2198 -0.1482
H -0.6307 1.7066 1.1757
H -3.1623 -1.7658 1.8665
H -1.8386 -2.0643 2.9944
H 0.6562 -1.5994 -1.2086

Rotational constants (GHz): 2.169, 0.375, 0.321

**N#CC=C=CCOc1ccccc1, C11H9NO**

22
C11H9NO
N 0.6466 3.3540 -0.9796
C -0.3309 2.8596 -0.6037
C -1.5445 2.2648 -0.1317
C -1.9857 1.1379 -0.6423
C -2.3732 0.0036 -1.1510
C -1.9637 -1.3417 -0.6077
O -1.2384 -1.2718 0.5937
C 0.0885 -0.9344 0.5335
C 0.7580 -0.9553 1.7559
C 2.1020 -0.6235 1.8109
C 2.7900 -0.2677 0.6525
C 2.1152 -0.2492 -0.5582
C 0.7630 -0.5825 -0.6301
H -2.0769 2.7734 0.6602
H -3.0282 0.0045 -2.0154
H -1.4051 -1.8912 -1.3716
H -2.8593 -1.9159 -0.3752
H 0.2076 -1.2326 2.6432
H 2.6140 -0.6397 2.7626
H 3.8352 -0.0005 0.6979
H 2.6300 0.0424 -1.4623
H 0.2558 -0.5341 -1.5815

Rotational constants (GHz): 1.001, 0.757, 0.515

**NS(=O)(=O)[C@@H]1COC[C@@H](C(F)F)C[C@H]2CCNC[C@@H]21, C11H20F2N2O3S**

39
C11H20F2N2O3S
N -0.2693 0.7918 -3.8927
S -0.4752 1.6946 -2.5277
O -1.8229 2.1754 -2.5485
O 0.6332 2.5891 -2.4187
C -0.3198 0.4676 -1.2364
C -1.5383 -0.4562 -1.2870
O -1.4244 -1.5601 -0.4145
C -0.3118 -2.4072 -0.6547
C 0.6485 -2.3614 0.5327
C 1.7445 -3.3853 0.3529
F 2.4514 -3.1311 -0.7864
F 1.2256 -4.6361 0.2182
C 1.2757 -0.9956 0.8326
C 0.2684 0.0990 1.2255
C 0.7247 0.8574 2.4717
C -0.3101 1.8916 2.8806
N -0.5326 2.8078 1.7728
C -1.0502 2.1251 0.5950
C 0.0017 1.1280 0.1100
H 0.5969 1.0287 -4.3552
H -1.0689 0.8825 -4.5030
H 0.5613 -0.0903 -1.5585
H -1.6833 -0.8013 -2.3158
H -2.4314 0.0816 -0.9796
H 0.2017 -2.1347 -1.5793
H -0.6872 -3.4228 -0.7754
H 0.0835 -2.6754 1.4154
H 2.4527 -3.4064 1.1807
H 1.9717 -1.1356 1.6647
H 1.8914 -0.6744 -0.0119
H -0.6818 -0.3811 1.4691
H 1.6768 1.3569 2.2728
H 0.8819 0.1508 3.2901
H -1.2324 1.3663 3.1772
H 0.0387 2.4623 3.7406
H -1.1674 3.5438 2.0478
H -1.2588 2.8722 -0.1684
H -1.9890 1.5864 0.8019
H 0.9247 1.6961 -0.0387

Rotational constants (GHz): 0.436, 0.258, 0.191

**NS(=O)(=O)[C@@H]1COC[C@@H](C(F)F)C[C@H]2CCNC[C@H]21, C11H20F2N2O3S**

39
C11H20F2N2O3S
N -2.7550 -3.2471 0.2334
S -2.6952 -1.7081 0.8197
O -2.5710 -1.7927 2.2425
O -3.7679 -0.9852 0.2126
C -1.1289 -1.0999 0.1920
C -0.0332 -1.9576 0.8455
O 1.1274 -2.0492 0.0405
C 2.2751 -1.3513 0.4910
C 2.5362 -0.1061 -0.3580
C 3.2485 -0.4988 -1.6301
F 3.4894 0.5974 -2.4000
F 4.4632 -1.0446 -1.3433
C 1.2436 0.6321 -0.6998
C 0.3859 0.9643 0.5369
C 0.3319 2.4768 0.7883
C -0.5067 3.1966 -0.2548
N -1.8413 2.6163 -0.2569
C -1.8149 1.2091 -0.6291
C -1.0540 0.4233 0.4399
H -2.7806 -3.9218 0.9842
H -3.5285 -3.3532 -0.4071
H -1.1429 -1.3270 -0.8767
H -0.4025 -2.9749 0.9636
H 0.2023 -1.5725 1.8389
H 2.1621 -1.0775 1.5406
H 3.1229 -2.0329 0.4226
H 3.2196 0.5498 0.1898
H 2.6923 -1.2179 -2.2322
H 0.6811 0.0159 -1.4036
H 1.5000 1.5442 -1.2365
H 0.8505 0.5211 1.4188
H -0.1092 2.6636 1.7693
H 1.3478 2.8781 0.7963
H -0.0214 3.1234 -1.2400
H -0.5825 4.2544 -0.0057
H -2.4471 3.1249 -0.8850
H -2.8361 0.8488 -0.7036
H -1.3241 1.0431 -1.6031
H -1.5366 0.6353 1.3993

Rotational constants (GHz): 0.490, 0.234, 0.177

**COC(=O)[C@@H](c1c(Cl)cnnc1C(F)(F)F)N(C)C, C10H11ClF3N3O2**

30
C10H11ClF3N3O2
C -2.3690 0.8783 2.6167
O -1.6606 0.2274 1.5534
C -0.3501 0.4998 1.5077
O 0.2313 1.1814 2.3082
C 0.3079 -0.2622 0.3522
C -0.4581 -0.1302 -0.9529
C -1.0237 1.0383 -1.4282
Cl -1.0236 2.5204 -0.5537
C -1.6398 1.0409 -2.6824
N -1.7297 -0.0295 -3.4510
N -1.2281 -1.1802 -3.0059
C -0.6276 -1.2251 -1.8288
C -0.1658 -2.6247 -1.4451
F -0.8370 -3.0459 -0.3579
F -0.3722 -3.5035 -2.4053
F 1.1333 -2.6509 -1.1377
N 1.7174 -0.0243 0.1470
C 2.5410 -0.5935 1.2032
C 2.1022 1.3395 -0.1791
H -3.3989 0.5572 2.5191
H -2.2882 1.9571 2.5079
H -1.9596 0.5816 3.5782
H 0.2156 -1.3026 0.6665
H -2.0745 1.9496 -3.0742
H 3.5824 -0.5498 0.8893
H 2.2746 -1.6410 1.3414
H 2.4392 -0.0700 2.1590
H 1.9013 2.0537 0.6250
H 3.1700 1.3415 -0.3904
H 1.5905 1.6668 -1.0821

Rotational constants (GHz): 0.448, 0.314, 0.258

**c1nncc2c3c(nnc12)CCC3, C9H8N4**

21
C9H8N4
C 1.5522 2.6137 1.3781
N 0.8125 3.6588 1.1269
N -0.3421 3.5098 0.3941
C -0.6881 2.3287 -0.0389
C 0.0655 1.1428 0.1948
C -0.2238 -0.1572 -0.2193
C 0.6876 -1.1327 0.1351
N 1.8144 -0.9253 0.8460
N 2.0926 0.2889 1.2542
C 1.2433 1.2966 0.9367
C 0.2760 -2.4754 -0.3958
C -1.2111 -2.2537 -0.7278
C -1.3472 -0.7439 -1.0226
H 2.4512 2.7790 1.9577
H -1.6089 2.2897 -0.6078
H 0.4495 -3.2749 0.3202
H 0.8566 -2.7033 -1.2925
H -1.5586 -2.8714 -1.5518
H -1.8114 -2.4963 0.1490
H -2.3234 -0.3437 -0.7538
H -1.1868 -0.5303 -2.0826

Rotational constants (GHz): 1.864, 0.655, 0.491